**Isomers of C9H17NS, computed (isolated molecules, 298.15 K, from a machine-learned potential, ±0.2 kcal/mol)**

{"isomer": "C1C[C@H]2CCSCC[C@H]2CN1", "enthalpy_above_the_lowest_of_these_kcal_per_mol": 3.2}
{"isomer": "C1C[C@H]2CCSCC[C@@H]2CN1", "enthalpy_above_the_lowest_of_these_kcal_per_mol": 0.0}